**Computed binding of pairs of molecules (gas phase, best geometry found, against the relaxed molecules far apart, from a machine-learned potential, ±0.1 kcal/mol)**

pair,interaction energy (kcal/mol)
O=C(Cl)CO with Nc1ccccc1,-10.2